Reaction enthalpies from bond strengths (calculated, isolated molecules, 298.15 K, bond dissociation enthalpies in kcal/mol, from a machine-learned potential, ±0.6 kcal/mol):

ClC1CCN(c2ccccc2)C1 + O -> OC1CN(c2ccccc2)CC1Cl + [H][H]
Broken: C-H in ClC1CCN(c2ccccc2)C1 97.8, O-H in O 118.6
Formed: C-O in OC1CN(c2ccccc2)CC1Cl 93.8, H-H in [H][H] 104.1
ΔH = 216.4 - 197.9 = 18.5 kcal/mol

CCc1cccc(CCC=O)c1 + N -> NC=O + CCc1cccc(CC)c1
Broken: C-C in CCc1cccc(CCC=O)c1 84.2, N-H in N 107.2
Formed: C-N in NC=O 99.4, C-H in CCc1cccc(CC)c1 101.7
ΔH = 191.4 - 201.1 = -9.7 kcal/mol

CCC1OC1C(=O)OC + O -> CCC1OC1C(=O)O + CO
Broken: C-O in CCC1OC1C(=O)OC 100.2, O-H in O 118.6
Formed: C-O in CCC1OC1C(=O)O 109.5, O-H in CO 104.7
ΔH = 218.8 - 214.2 = 4.6 kcal/mol